# Reaction enthalpies from bond strengths, calculated (gas phase, 298.15 K, bond dissociation enthalpies in kJ/mol, ±1.5 kJ/mol)

CBr + F -> CF + Br: ΔH 37.6 kJ/mol
  broken: C-Br in CBr 293.5, F-H in F 570.3
  formed: C-F in CF 461.5, Br-H in Br 364.7